Relaxed molecules, calculated positions (Å). Atoms in no particular order

atom  x (Å)   y (Å)   z (Å)
H1    1.571   0.156   0.409
C2    1.505   0.188   -0.670
H3    -1.928  0.249   4.775
H4    -1.338  -2.419  0.921
F5    2.926   2.024   -3.429
H6    -3.457  0.510   3.899
C7    0.699   -0.736  -1.340
N8    -1.623  -0.336  2.322
H9    1.434   0.232   -4.533
C10   -0.108  -1.741  -0.634
C11   0.697   -0.723  -2.740
C12   2.202   1.122   -2.749
H13   -0.644  0.620   0.788
H14   -0.144  -2.720  -1.099
C15   1.438   0.209   -3.453
O16   -1.733  0.950   2.835
C17   -0.813  -1.572  0.499
C18   2.258   1.124   -1.367
H19   -2.484  1.907   4.430
C20   -2.447  0.886   4.061
H21   2.889   1.837   -0.857
C22   -0.996  -0.320  1.203
H23   0.095   -1.444  -3.275

SMILES: CO/N=C/C=C\c1ccc(F)cc1


atom  x (Å)   y (Å)   z (Å)
C1    -1.123  -0.821  -0.577
H2    2.782   1.857   -1.267
O3    -1.931  1.429   0.022
H4    -2.801  -0.949  0.909
H5    -1.076  1.728   0.353
C6    1.119   0.362   0.117
C7    -0.642  -0.942  1.535
H8    3.413   1.612   0.369
C9    3.210   1.130   -0.583
H10   -1.084  -1.476  -1.447
H11   -0.822  0.032   1.983
H12   0.772   -1.724  0.051
C13   -1.838  -1.393  0.670
H14   4.113   0.696   -0.995
H15   -1.933  -2.477  0.626
O16   0.839   1.503   0.421
C17   -1.660  0.526   -1.030
H18   -0.973  0.972   -1.759
H19   -2.610  0.355   -1.538
O20   2.307   0.031   -0.400
C21   0.207   -0.817  0.250
H22   -0.270  -1.633  2.288

SMILES: COC(=O)[C@H]1CC[C@H]1CO